# Computed geometry (isolated molecules, Å, at the energy minimum)

23
C8H10N2O3
C 0.582 0.292 -2.025
H -0.377 1.885 4.109
H 0.221 0.218 4.239
H -1.538 0.191 -1.689
H 1.389 -0.385 -2.306
O -1.060 1.150 1.711
O 1.039 0.297 1.641
H -1.579 -2.155 -0.893
C -0.173 -1.211 0.352
C -0.629 -1.644 -1.025
H 1.838 1.288 -0.586
C -1.079 -0.967 -3.348
H 0.114 1.671 -0.434
N -1.326 -1.361 -4.407
C -0.737 -0.479 -2.011
C 0.832 0.877 -0.650
C 0.314 1.158 3.698
C -0.034 0.900 2.269
N 0.726 -0.164 0.362
O -0.506 -1.789 1.360
H 0.091 -2.373 -1.402
H 0.551 1.100 -2.754
H 1.340 1.501 3.789
SMILES: CC(=O)ON1CC[C@@H](C#N)CC1=O

25
C8H11NO5
O -0.906 2.054 -0.587
H -4.136 2.425 -0.850
C 0.361 0.207 -1.386
C 1.048 -1.488 0.283
C 0.884 -0.479 1.422
C -0.021 0.681 1.064
H 0.694 0.857 -2.193
C 2.055 -2.541 0.666
H 0.090 -1.994 0.131
H 2.392 -0.226 -0.810
H 0.465 -0.936 2.314
O 1.629 -3.278 1.711
H -2.791 3.464 -1.408
H -3.125 3.309 0.314
C -2.212 1.611 -0.517
C 1.457 -0.760 -0.984
C -3.134 2.779 -0.637
O -0.672 1.280 1.891
H -0.529 -0.334 -1.715
H 1.631 -1.461 -1.799
O -2.506 0.462 -0.373
H 2.329 -3.915 1.901
O 3.119 -2.719 0.134
N 0.019 1.063 -0.259
H 1.858 -0.060 1.686
SMILES: CC(=O)ON1CC[C@@H](C(=O)O)CC1=O